Geometry and vibrations of CN(C)CO[C@@H]1CC[C@H]2OCCCC[C@@H]2C[C@@H]1P(C)C, C16H32NO2P (computed, gas phase, Å, at the energy minimum):

Frequencies (harmonic, cm-1): 30, 35, 50, 69, 74, 90, 105, 106, 142, 169, 174, 182, 201, 214, 225, 244, 248, 251, 263, 268, 283, 298, 316, 332, 361, 372, 403, 408, 415, 429, 454, 495, 528, 553, 572, 595, 664, 690, 722, 744, 769, 773, 820, 830, 862, 877, 879, 883, 910, 932, 939, 961, 966, 977, 993, 1022, 1041, 1052, 1058, 1072, 1075, 1093, 1102, 1107, 1114, 1125, 1129, 1140, 1152, 1166, 1176, 1189, 1197, 1206, 1224, 1243, 1256, 1258, 1275, 1289, 1312, 1314, 1316, 1319, 1327, 1331, 1338, 1347, 1352, 1362, 1373, 1378, 1389, 1391, 1393, 1400, 1403, 1416, 1431, 1434, 1443, 1463, 1469, 1475, 1478, 1482, 1488, 1489, 1493, 1495, 1500, 1501, 1504, 1506, 1512, 1516, 1521, 1524, 2939, 2942, 2948, 2957, 2994, 3006, 3012, 3013, 3020, 3023, 3029, 3030, 3032, 3038, 3038, 3040, 3042, 3058, 3066, 3073, 3074, 3078, 3079, 3084, 3090, 3093, 3104, 3110, 3121, 3123, 3137, 3146
Zero-point energy: 1236 kJ/mol
Entropy at 298.15 K (vibrations below 60 cm^-1 counted as 60): 645.9 J/(mol K)
Rotational constants (GHz): 0.481, 0.178, 0.140

52
CN(C)CO[C@@H]1CC[C@H]2OCCCC[C@@H]2C[C@@H]1P(C)C
H 1.934 2.926 4.307
C 1.181 -0.969 0.891
H 4.189 0.233 3.401
C 3.859 1.248 3.622
H 1.825 -0.913 0.009
C -2.717 -2.447 -2.865
C -0.280 3.450 -0.673
H -2.778 -4.591 -2.828
H -2.173 -1.147 -0.594
C 2.133 2.861 3.238
C -1.284 -1.076 -1.233
H 3.331 0.430 1.326
H 0.441 0.534 2.238
H -0.897 -1.354 -3.351
H -0.580 -5.069 -2.125
H -3.149 3.620 0.135
H 0.063 -3.550 -2.739
C -0.689 0.325 -1.039
H -1.779 -3.944 -4.113
H -3.369 -2.254 -3.718
C -0.651 0.779 0.424
C 2.809 1.376 1.495
H 1.208 3.052 2.700
H 3.689 1.329 4.694
H 3.411 2.190 1.066
C 0.136 -2.063 0.669
H 1.822 -1.253 1.726
O 1.596 1.424 0.790
H 4.669 1.944 3.352
N 2.623 1.531 2.918
C -0.794 -4.005 -2.232
P -1.054 2.572 0.742
O -0.894 -3.470 -0.924
H -1.462 0.267 0.955
H -3.427 2.042 0.865
C 0.634 0.431 1.167
H -3.365 -2.491 -1.988
H 0.313 0.386 -1.475
H -2.926 2.159 -0.834
H -0.604 4.491 -0.641
C -2.799 2.588 0.161
H -0.562 3.031 -1.640
H 0.571 -2.121 -1.416
C -2.055 -3.810 -3.064
H -2.279 -0.355 -2.972
H 0.801 3.415 -0.569
H -0.725 -1.935 1.330
H 2.865 3.639 2.972
C -0.325 -2.173 -0.779
H -1.306 1.014 -1.618
C -1.758 -1.269 -2.679
H 0.576 -3.029 0.918